Computed conformers (isolated molecules, atoms numbered as in the SMILES, hydrogens last, ±0.4 kJ/mol):

COC/C=C\C(=O)CCl:

conformer: shape | relative energy (kJ/mol)
1: C1-O2-C3-C4 180°; O2-C3-C4-C5 -178°; C4-C5-C6-O7 -2°; C5-C6-C8-Cl9 -54° | 0.0
2: C1-O2-C3-C4 -179°; O2-C3-C4-C5 180°; C4-C5-C6-O7 1°; C5-C6-C8-Cl9 -49° | 0.1
3: C1-O2-C3-C4 180°; O2-C3-C4-C5 180°; C4-C5-C6-O7 0°; C5-C6-C8-Cl9 178° | 3.5
4: C1-O2-C3-C4 76°; O2-C3-C4-C5 -168°; C4-C5-C6-O7 -10°; C5-C6-C8-Cl9 -50° | 4.6
5: C1-O2-C3-C4 77°; O2-C3-C4-C5 -177°; C4-C5-C6-O7 -3°; C5-C6-C8-Cl9 50° | 5.3

COC/C=C/C(=O)CF:

1: C1-O2-C3-C4 180°; O2-C3-C4-C5 -1°; C4-C5-C6-O7 0°; C5-C6-C8-F9 1° | 0.0
2: C1-O2-C3-C4 -82°; O2-C3-C4-C5 -8°; C4-C5-C6-O7 0°; C5-C6-C8-F9 5° | 3.1
3: C1-O2-C3-C4 180°; O2-C3-C4-C5 0°; C4-C5-C6-O7 0°; C5-C6-C8-F9 -180° | 4.9
4: C1-O2-C3-C4 71°; O2-C3-C4-C5 -129°; C4-C5-C6-O7 4°; C5-C6-C8-F9 2° | 5.1
5: C1-O2-C3-C4 -179°; O2-C3-C4-C5 0°; C4-C5-C6-O7 168°; C5-C6-C8-F9 -36° | 5.7

COC/C=C\C(=O)CF:

1: C1-O2-C3-C4 179°; O2-C3-C4-C5 180°; C4-C5-C6-O7 0°; C5-C6-C8-F9 1° | 0.0
2: C1-O2-C3-C4 -76°; O2-C3-C4-C5 172°; C4-C5-C6-O7 6°; C5-C6-C8-F9 4° | 4.9
3: C1-O2-C3-C4 -179°; O2-C3-C4-C5 -180°; C4-C5-C6-O7 0°; C5-C6-C8-F9 179° | 6.4
4: C1-O2-C3-C4 76°; O2-C3-C4-C5 -118°; C4-C5-C6-O7 14°; C5-C6-C8-F9 5° | 11.3

COC/C=C/C(=O)CO:

1: C1-O2-C3-C4 -179°; O2-C3-C4-C5 0°; C4-C5-C6-O7 1°; C5-C6-C8-O9 180°; C6-C8-O9-H19 0°; hydrogen bond O9-H···O7 2.02 Å | 0.0
2: C1-O2-C3-C4 180°; O2-C3-C4-C5 -1°; C4-C5-C6-O7 -179°; C5-C6-C8-O9 180°; C6-C8-O9-H19 1°; hydrogen bond O9-H···O7 1.98 Å | 3.0
3: C1-O2-C3-C4 -83°; O2-C3-C4-C5 -8°; C4-C5-C6-O7 -2°; C5-C6-C8-O9 -180°; C6-C8-O9-H19 0°; hydrogen bond O9-H···O7 2.02 Å | 4.1
4: C1-O2-C3-C4 -83°; O2-C3-C4-C5 -7°; C4-C5-C6-O7 -179°; C5-C6-C8-O9 180°; C6-C8-O9-H19 1°; hydrogen bond O9-H···O7 1.98 Å | 6.1
5: C1-O2-C3-C4 178°; O2-C3-C4-C5 130°; C4-C5-C6-O7 179°; C5-C6-C8-O9 180°; C6-C8-O9-H19 0°; hydrogen bond O9-H···O7 1.99 Å | 6.2